Reaction enthalpies from bond strengths, calculated (gas phase, 298.15 K, bond dissociation enthalpies in kJ/mol, ±2 kJ/mol):

Nc1ccc2ccc(Br)cc2n1 + Cl → Nc1ccc2ccc(Br)c(Cl)c2n1 + [H][H]
Broken: C-H in Nc1ccc2ccc(Br)cc2n1 485.1, Cl-H in Cl 431.1
Formed: C-Cl in Nc1ccc2ccc(Br)c(Cl)c2n1 404.1, H-H in [H][H] 435.4
ΔH = 916.2 - 839.5 = 76.7 kJ/mol

CC(=O)COC(=O)CN(C)C + OO → CN(C)CO + CC(=O)COC(=O)O
Broken: C-C in CC(=O)COC(=O)CN(C)C 357.7, O-O in OO 209.5
Formed: C-O in CN(C)CO 377.3, C-O in CC(=O)COC(=O)O 472.0
ΔH = 567.2 - 849.3 = -282.1 kJ/mol

O=C(O)CCCc1ccc([N+](=O)[O-])cc1 + OO → O + O=C(CCCc1ccc([N+](=O)[O-])cc1)OO
Broken: H-O in O=C(O)CCCc1ccc([N+](=O)[O-])cc1 459.7, O-O in OO 209.5
Formed: H-O in O 496.4, O-O in O=C(CCCc1ccc([N+](=O)[O-])cc1)OO 193.3
ΔH = 669.2 - 689.7 = -20.5 kJ/mol